Bond strengths of CC#CC(OC(C)=O)c1ccccc1 (computed, isolated molecules, 298.15 K, machine-learned potential, ±2 kJ/mol):

bond: radicals formed, bond dissociation enthalpy (kJ/mol)
C-O: CC#C[CH]c1ccccc1 + CC([O])=O, 275
C-H: CC#C[C](OC(C)=O)c1ccccc1 + [H] (hydrogen atom), 336
C-C: CC#C[CH]OC(C)=O + [c]1ccccc1 (phenyl radical), 377
C-H: [CH2]C#CC(OC(C)=O)c1ccccc1 + [H] (hydrogen atom), 382
C-C: CC#CC(O[C]=O)c1ccccc1 + [CH3] (methyl radical), 393
C-H: [CH2]C(=O)OC(C#CC)c1ccccc1 + [H] (hydrogen atom), 413
C-O: CC#CC([O])c1ccccc1 + C[C]=O (acetyl radical), 423
C-C: [C]#CC + CC(=O)O[CH]c1ccccc1, 453
C-H: CC#CC(OC(C)=O)c1c[c]ccc1 + [H] (hydrogen atom), 471
C-H: CC#CC(OC(C)=O)c1cc[c]cc1 + [H] (hydrogen atom), 472
C-H: CC#CC(OC(C)=O)c1[c]cccc1 + [H] (hydrogen atom), 475
C-C: [CH3] (methyl radical) + [C]#CC(OC(C)=O)c1ccccc1, 530